Computed reaction thermochemistry (gas phase, 298.15 K, ±4 kJ/mol)

reaction: reaction enthalpy (kJ/mol); ΔG (kJ/mol)
- NC(=O)c1cccc(NC(=O)CC2CC2)c1 + chlorine, ClCl → NC(=O)c1cccc(NC(=O)CC2(Cl)CC2)c1 + hydrogen chloride, Cl: -121.8; -117.7